Computed conformers of NC[C@H](CS)CCO (isolated molecules, atoms numbered as in the SMILES, hydrogens last, ±0.4 kJ/mol)

conformer	shape	relative energy (kJ/mol)
1	H9-N1-C2-C3 -180°; N1-C2-C3-C4 -159°; C2-C3-C4-S5 67°; C3-C4-S5-H16 70°; C2-C3-C6-C7 -68°; hydrogen bond O8-H···N1 1.86 Å	0.0
2	H9-N1-C2-C3 -179°; N1-C2-C3-C4 86°; C2-C3-C4-S5 -63°; C3-C4-S5-H16 -68°; C2-C3-C6-C7 -53°; hydrogen bond O8-H···N1 1.89 Å	5.3
3	H9-N1-C2-C3 172°; N1-C2-C3-C4 55°; C2-C3-C4-S5 170°; C3-C4-S5-H16 -61°; C2-C3-C6-C7 71°; hydrogen bond O8-H···N1 1.87 Å	5.5
4	H9-N1-C2-C3 171°; N1-C2-C3-C4 -65°; C2-C3-C4-S5 151°; C3-C4-S5-H16 -74°; C2-C3-C6-C7 179°	8.5
5	H9-N1-C2-C3 57°; N1-C2-C3-C4 176°; C2-C3-C4-S5 64°; C3-C4-S5-H16 67°; C2-C3-C6-C7 47°; hydrogen bond O8-H···N1 1.92 Å	8.6